**Heats of reaction, calculated (isolated molecules, 298.15 K, ±0.03 eV)**

| reaction | heat of reaction (eV) |
| --- | --- |
| O=C(O)c1cccc(OP(=O)(O)O)c1 + CN -> CNC(=O)c1cccc(OP(=O)(O)O)c1 + O | -0.257 |
| Nc1nc2ccc(O)cc2[nH]1 + ClCl -> Nc1nc2c(Cl)cc(O)cc2[nH]1 + Cl | -1.230 |